Computed tautomeric equilibria (gas phase, 298.15 K, machine-learned potential, ±0.5 kcal/mol)

tautomer A	tautomer B	ΔH (A to B) (kcal/mol)	ΔG (A to B) (kcal/mol)
C=C(O)OCCCCC(C)C	CC(=O)OCCCCC(C)C	-26.1	-27.0